**Computed reaction energies (isolated molecules, 298.15 K, from a machine-learned potential, ±2 kJ/mol)**

reaction: ΔH (kJ/mol); Gibbs energy of reaction (kJ/mol)
- CP(C)(=O)C=CCO + hydrogen chloride (Cl) = CP(C)(=O)C(Cl)CCO: -64.1; -18.6
- CP(C)C=CC=O + hydroxylamine (NO) = CP(C)C=CC=NO + water (O): -55.9; -50.7
- CP(C)C=CCO + methane (C) = C=CP(C)C + ethanol (CCO): 20.1; 11.9
- CP(C)C=CCl + chlorine (ClCl) = CP(C=CCl)CCl + hydrogen chloride (Cl): -111.9; -109.2
- CP(C)C=Cc1ccc([N+](=O)[O-])cc1 + chlorine (ClCl) = CP(C)C=Cc1ccc([N+](=O)[O-])cc1Cl + hydrogen chloride (Cl): -114.2; -112.5
- CS(=O)(=O)C=CCC#N + hydrogen bromide (Br) = CS(=O)(=O)CC(Br)CC#N: -74.0; -27.2